Interaction energies, calculated (isolated molecules, molecules kept rigid in the shapes that they have in contact, zero with the same shapes far apart, machine-learned potential, ±0.4 kJ/mol)

CC(=O)O and Nc1ccccc1, H···N:

| distance (Å) | energy (kJ/mol) |
| --- | --- |
| 1.43 | -18 |
| 1.63 | -42 |
| 1.83 | -48 |
| 2.03 | -45 |
| 2.23 | -39 |
| 2.53 | -30 |
| 2.83 | -22 |
| 3.33 | -13 |
| 3.83 | -8 |
| 4.83 | -3 |
| 5.83 | -1 |
| 7.83 | 0 |

N=CC(F)F and C=C, N···C:

| distance (Å) | energy (kJ/mol) |
| --- | --- |
| 3.26 | -4 |
| 3.46 | -8 |
| 3.66 | -8 |
| 3.86 | -8 |
| 4.06 | -7 |
| 4.36 | -5 |
| 4.66 | -4 |
| 5.16 | -2 |
| 5.66 | -1 |
| 6.66 | 0 |
| 7.66 | 0 |
| 9.66 | 0 |

C#CC(C)(O)O and Oc1ccccc1, H···O:

| distance (Å) | energy (kJ/mol) |
| --- | --- |
| 1.60 | -17 |
| 1.80 | -36 |
| 2.00 | -40 |
| 2.20 | -38 |
| 2.40 | -33 |
| 2.70 | -25 |
| 3.00 | -19 |
| 3.50 | -11 |
| 4.00 | -6 |
| 5.00 | -2 |
| 6.00 | -1 |
| 8.00 | 0 |

FCCC=S and CNC(C)=O, S···C:

| distance (Å) | energy (kJ/mol) |
| --- | --- |
| 3.04 | -21 |
| 3.24 | -30 |
| 3.44 | -32 |
| 3.64 | -31 |
| 3.84 | -28 |
| 4.14 | -23 |
| 4.44 | -18 |
| 4.94 | -12 |
| 5.44 | -8 |
| 6.44 | -4 |
| 7.44 | -2 |
| 9.44 | -1 |

CO and C=C, H···C:

| distance (Å) | energy (kJ/mol) |
| --- | --- |
| 2.09 | -5 |
| 2.29 | -11 |
| 2.49 | -12 |
| 2.69 | -11 |
| 2.89 | -10 |
| 3.19 | -7 |
| 3.49 | -5 |
| 3.99 | -3 |
| 4.49 | -2 |
| 5.49 | -1 |
| 6.49 | 0 |
| 8.49 | 0 |

[SiH3]C1=CC1 and C=O, C···C:

| distance (Å) | energy (kJ/mol) |
| --- | --- |
| 3.05 | -4 |
| 3.25 | -10 |
| 3.45 | -12 |
| 3.65 | -11 |
| 3.85 | -9 |
| 4.15 | -7 |
| 4.45 | -5 |
| 4.95 | -3 |
| 5.45 | -2 |
| 6.45 | -1 |
| 7.45 | -1 |
| 9.45 | 0 |